Tautomers (calculated, gas phase, 298.15 K, ±2 kJ/mol):

| tautomer A | tautomer B | ΔH (A to B) (kJ/mol) | ΔG (A to B) (kJ/mol) |
| --- | --- | --- | --- |
| CC(=O)CC(C)(C)C1CCNC1 | C=C(O)CC(C)(C)C1CCNC1 | 48 | 49 |
| CC(=O)CC(C)(C)C1CCNC1 | CC(O)=CC(C)(C)C1CCNC1 | 46 | 48 |
| C#CN1CC(CO)CC1=O | C#CN1CC(CO)C=C1O | 95 | 96 |
| C=CCCC(=O)N(C)C | C=CCC=C(O)N(C)C | 98 | 102 |